Enthalpies of homolysis (calculated, isolated molecules, 298.15 K, some bonds left out, ±0.02 eV)

O=C(O)COC(=S)CS

| bond | radicals formed | enthalpy of homolysis (eV) |
| --- | --- | --- |
| C-O | O=[C]COC(=S)CS + [OH] (hydroxyl radical) | 4.731 |
| C-C | O=[C]O + [CH2]OC(=S)CS | 3.858 |
| C-O | [CH2]C(=O)O + [O]C(=S)CS | 2.531 |
| C-O | [O]CC(=O)O + S=[C]CS | 4.185 |
| C-C | O=C(O)CO[C]=S + [CH2]S | 3.651 |
| C-S | [CH2]C(=S)OCC(=O)O + [SH] (sulfanyl radical) | 2.725 |
| O-H | [O]C(=O)COC(=S)CS + [H] (hydrogen atom) | 4.843 |
| C-H | O=C(O)[CH]OC(=S)CS + [H] (hydrogen atom) | 4.038 |
| C-H | O=C(O)COC(=S)[CH]S + [H] (hydrogen atom) | 3.477 |
| S-H | O=C(O)COC(=S)C[S] + [H] (hydrogen atom) | 3.803 |

O=CCOC(=S)CB(O)O

| bond | radicals formed | enthalpy of homolysis (eV) |
| --- | --- | --- |
| C-C | [CH]=O (formyl radical) + [CH2]OC(=S)CB(O)O | 3.591 |
| C-O | [CH2]C=O + [O]C(=S)CB(O)O | 2.442 |
| C-O | [O]CC=O + OB(O)C[C]=S | 4.238 |
| C-C | O=CCO[C]=S + [CH2]B(O)O | 4.028 |
| C-B | [CH2]C(=S)OCC=O + O[B]O | 4.304 |
| B-O | O=CCOC(=S)C[B]O + [OH] (hydroxyl radical) | 6.477 |
| C-H | O=[C]COC(=S)CB(O)O + [H] (hydrogen atom) | 3.972 |
| C-H | O=C[CH]OC(=S)CB(O)O + [H] (hydrogen atom) | 3.982 |
| C-H | O=CCOC(=S)[CH]B(O)O + [H] (hydrogen atom) | 3.915 |
| O-H | [O]B(O)CC(=S)OCC=O + [H] (hydrogen atom) | 5.046 |

O=[N+]([O-])COC(=S)Cc1ccc([N+](=O)[O-])cc1

| bond | radicals formed | enthalpy of homolysis (eV) |
| --- | --- | --- |
| C-O | [CH2][N+](=O)[O-] + [O]C(=S)Cc1ccc([N+](=O)[O-])cc1 | 2.685 |
| C-O | [O]C[N+](=O)[O-] + O=[N+]([O-])c1ccc(C[C]=S)cc1 | 4.078 |
| C-C | O=[N+]([O-])CO[C]=S + [CH2]c1ccc([N+](=O)[O-])cc1 | 3.433 |
| C-C | [CH2]C(=S)OC[N+](=O)[O-] + O=[N+]([O-])c1cc[c]cc1 | 3.948 |
| C-H | O=[N+]([O-])[CH]OC(=S)Cc1ccc([N+](=O)[O-])cc1 + [H] (hydrogen atom) | 4.239 |
| C-H | O=[N+]([O-])COC(=S)[CH]c1ccc([N+](=O)[O-])cc1 + [H] (hydrogen atom) | 3.540 |
| C-H | O=[N+]([O-])COC(=S)Cc1[c]cc([N+](=O)[O-])cc1 + [H] (hydrogen atom) | 4.930 |
| C-H | O=[N+]([O-])COC(=S)Cc1c[c]c([N+](=O)[O-])cc1 + [H] (hydrogen atom) | 5.014 |
| C-N | O=[N+][O-] + [CH2]OC(=S)Cc1ccc([N+](=O)[O-])cc1 | 2.480 |

O=[N+]([O-])c1ccc(COC(=S)CBr)cc1

| bond | radicals formed | enthalpy of homolysis (eV) |
| --- | --- | --- |
| C-C | O=[N+]([O-])c1cc[c]cc1 + [CH2]OC(=S)CBr | 4.442 |
| C-O | [CH2]c1ccc([N+](=O)[O-])cc1 + [O]C(=S)CBr | 2.164 |
| C-O | [O]Cc1ccc([N+](=O)[O-])cc1 + S=[C]CBr | 4.162 |
| C-C | O=[N+]([O-])c1ccc(CO[C]=S)cc1 + [CH2]Br | 3.788 |
| C-Br | [CH2]C(=S)OCc1ccc([N+](=O)[O-])cc1 + [Br] (bromine atom) | 2.493 |
| C-H | O=[N+]([O-])c1[c]cc(COC(=S)CBr)cc1 + [H] (hydrogen atom) | 5.015 |
| C-H | O=[N+]([O-])c1c[c]c(COC(=S)CBr)cc1 + [H] (hydrogen atom) | 4.945 |
| C-H | O=[N+]([O-])c1ccc([CH]OC(=S)CBr)cc1 + [H] (hydrogen atom) | 3.720 |
| C-H | O=[N+]([O-])c1ccc(COC(=S)[CH]Br)cc1 + [H] (hydrogen atom) | 3.768 |
| C-N | O=[N+][O-] + S=C(CBr)OCc1cc[c]cc1 | 3.189 |

OB(O)CC(=S)OCCl

| bond | radicals formed | enthalpy of homolysis (eV) |
| --- | --- | --- |
| B-O | [OH] (hydroxyl radical) + O[B]CC(=S)OCCl | 6.483 |
| C-B | O[B]O + [CH2]C(=S)OCCl | 4.144 |
| C-C | [CH2]B(O)O + S=[C]OCCl | 3.911 |
| C-O | OB(O)C[C]=S + [O]CCl | 3.962 |
| C-O | [O]C(=S)CB(O)O + [CH2]Cl | 2.585 |
| C-Cl | [CH2]OC(=S)CB(O)O + [Cl] (chlorine atom) | 3.532 |
| O-H | [O]B(O)CC(=S)OCCl + [H] (hydrogen atom) | 5.036 |
| C-H | OB(O)[CH]C(=S)OCCl + [H] (hydrogen atom) | 3.817 |
| C-H | OB(O)CC(=S)O[CH]Cl + [H] (hydrogen atom) | 4.258 |

OB(O)COC(=S)CBr

| bond | radicals formed | enthalpy of homolysis (eV) |
| --- | --- | --- |
| C-B | O[B]O + [CH2]OC(=S)CBr | 4.495 |
| C-O | [CH2]B(O)O + [O]C(=S)CBr | 2.588 |
| C-O | [O]CB(O)O + S=[C]CBr | 4.094 |
| C-C | OB(O)CO[C]=S + [CH2]Br | 3.802 |
| C-Br | [CH2]C(=S)OCB(O)O + [Br] (bromine atom) | 2.562 |
| O-H | [O]B(O)COC(=S)CBr + [H] (hydrogen atom) | 5.105 |
| C-H | OB(O)[CH]OC(=S)CBr + [H] (hydrogen atom) | 4.039 |
| C-H | OB(O)COC(=S)[CH]Br + [H] (hydrogen atom) | 3.836 |

OCC(=S)OCBr

| bond | radicals formed | enthalpy of homolysis (eV) |
| --- | --- | --- |
| C-O | [OH] (hydroxyl radical) + [CH2]C(=S)OCBr | 3.602 |
| C-C | [CH2]O + S=[C]OCBr | 3.846 |
| C-O | OC[C]=S + [O]CBr | 3.990 |
| C-O | [O]C(=S)CO + [CH2]Br | 2.713 |
| C-Br | [CH2]OC(=S)CO + [Br] (bromine atom) | 2.916 |
| O-H | [O]CC(=S)OCBr + [H] (hydrogen atom) | 4.737 |
| C-H | O[CH]C(=S)OCBr + [H] (hydrogen atom) | 3.301 |
| C-H | OCC(=S)O[CH]Br + [H] (hydrogen atom) | 4.314 |

OCCCC(=S)OCB(O)O

| bond | radicals formed | enthalpy of homolysis (eV) |
| --- | --- | --- |
| C-O | [OH] (hydroxyl radical) + [CH2]CCC(=S)OCB(O)O | 4.212 |
| C-C | [CH2]O + [CH2]CC(=S)OCB(O)O | 3.895 |
| C-C | [CH2]CO + [CH2]C(=S)OCB(O)O | 3.580 |
| C-C | [CH2]CCO + OB(O)CO[C]=S | 4.011 |
| C-O | OCCC[C]=S + [O]CB(O)O | 4.137 |
| C-O | [O]C(=S)CCCO + [CH2]B(O)O | 2.642 |
| C-B | [CH2]OC(=S)CCCO + O[B]O | 4.496 |
| B-O | O[B]COC(=S)CCCO + [OH] (hydroxyl radical) | 6.500 |
| O-H | [O]CCCC(=S)OCB(O)O + [H] (hydrogen atom) | 4.595 |
| C-H | O[CH]CCC(=S)OCB(O)O + [H] (hydrogen atom) | 4.160 |
| C-H | OC[CH]CC(=S)OCB(O)O + [H] (hydrogen atom) | 4.318 |
| C-H | OCC[CH]C(=S)OCB(O)O + [H] (hydrogen atom) | 3.898 |
| C-H | OCCCC(=S)O[CH]B(O)O + [H] (hydrogen atom) | 3.999 |
| O-H | [O]B(O)COC(=S)CCCO + [H] (hydrogen atom) | 5.058 |